Computed conformers of NNc1nncn1CCO[C@H](CO)B(O)OB(O)OC(F)F (gas phase, atoms numbered as in the SMILES, hydrogens last, machine-learned potential, ±0.1 kcal/mol):

{"conformer": "1", "shape": "H23-N1-N2-C3 164°; N1-N2-C3-N4 37°; C6-N7-C8-C9 -79°; N7-C8-C9-O10 -69°; C8-C9-O10-C11 -80°; hydrogen bond O15-H···O13 2.12 Å", "delta_e_kcal_per_mol": 0.00}
{"conformer": "2", "shape": "H23-N1-N2-C3 -83°; N1-N2-C3-N4 106°; C6-N7-C8-C9 -86°; N7-C8-C9-O10 59°; C8-C9-O10-C11 -168°; hydrogen bond O18-H···O15 2.04 Å", "delta_e_kcal_per_mol": 1.09}
{"conformer": "3", "shape": "H23-N1-N2-C3 -162°; N1-N2-C3-N4 -117°; C6-N7-C8-C9 -65°; N7-C8-C9-O10 -59°; C8-C9-O10-C11 174°; hydrogen bond O15-H···O10 2.20 Å; hydrogen bond O18-H···O15 1.98 Å", "delta_e_kcal_per_mol": 4.29}
{"conformer": "4", "shape": "H23-N1-N2-C3 38°; N1-N2-C3-N4 13°; C6-N7-C8-C9 -45°; N7-C8-C9-O10 -57°; C8-C9-O10-C11 -74°; hydrogen bond O18-H···O10 1.79 Å", "delta_e_kcal_per_mol": 4.54}
{"conformer": "5", "shape": "H23-N1-N2-C3 31°; N1-N2-C3-N4 -97°; C6-N7-C8-C9 -87°; N7-C8-C9-O10 -175°; C8-C9-O10-C11 -78°; hydrogen bond O18-H···O15 2.05 Å", "delta_e_kcal_per_mol": 8.99}